Computed conformers (isolated molecules, atoms numbered as in the SMILES, hydrogens last, machine-learned potential, ±0.1 kcal/mol)

ClC[C@@H]1CCC=C[C@H]1Br

conformer	shape	ΔE (kcal/mol)
1	Cl1-C2-C3-C4 62°	0.00
2	Cl1-C2-C3-C4 -66°	0.61
3	Cl1-C2-C3-C4 -171°	0.68
4	Cl1-C2-C3-C4 -60°	0.74
5	Cl1-C2-C3-C4 74°	3.74

ClC[C@@H]1CCC=C[C@H]1c1ccncc1

conformer	shape	ΔE (kcal/mol)
1	Cl1-C2-C3-C4 63°; C7-C8-C9-C10 47°	0.00
2	Cl1-C2-C3-C4 -65°; C7-C8-C9-C10 54°	0.83
3	Cl1-C2-C3-C4 -169°; C7-C8-C9-C10 -154°	1.10
4	Cl1-C2-C3-C4 -167°; C7-C8-C9-C10 64°	3.44
5	Cl1-C2-C3-C4 76°; C7-C8-C9-C10 35°	4.72